**Calculated bonds broken and formed (gas phase, 298.15 K, bond dissociation enthalpies in kJ/mol, ±2 kJ/mol)**

CC(C)c1ccns1 + methane, C -> ethane, CC + CCc1ccns1; broken C-C in CC(C)c1ccns1 314, C-H in methane, C 438; formed C-C in ethane, CC 377, C-H in CCc1ccns1 358; ΔH 752 - 735 = 17 kJ/mol